## Computed tautomers (gas phase, 298.15 K, ±1.7 kJ/mol)

tautomer A: tautomer B, ΔH (A to B) (kJ/mol), ΔG (A to B) (kJ/mol)
C=CC(C)N=O: C=CC(C)=NO, -86.3, -84.9
CC(=O)NC(CS)N=O: C=C(O)N=C(CS)NO, 50.2, 54.2
CC(=O)NC(CS)N=O: CC(O)=NC(CS)=NO, -44.6, -41.1
CC(=O)NC(CS)N=O: CC(O)=NC(CS)N=O, 57.3, 57.2
CC(=O)NC(CS)N=O: C=C(O)NC(CS)N=O, 105.1, 109.1
CCN(C=O)CC=O: CCN(C=O)C=CO, 8.4, 12.9
N=C(O)CCCO: NC(=O)CCCO, -53.4, -54.8
N=C(O)CCCO: NC(O)=CCCO, 41.2, 40.2
CSc1ccc(N)nn1: CSc1ccc(=N)[nH]n1, 32.9, 32.6
Nc1ccc(C(=O)O)o1: N=C1CC=C(C(=O)O)O1, 33.1, 32.9
Nc1ccc(C(=O)O)o1: N=C1C=CC(C(=O)O)O1, 30.9, 32.2
Nc1ccc(C(=O)O)o1: N=C1C=CC(=C(O)O)O1, 100.4, 99.1